# Bond strengths (computed, gas phase, 298.15 K, ±0.6 kcal/mol)

## c1ccc(Cc2cocc2C2CC2)cc1

bond: radicals formed, bond dissociation enthalpy (kcal/mol)
C-H: [CH](c1ccccc1)c1cocc1C1CC1 + [H], 82.9
C-C: [c]1ccccc1 + [CH2]c1cocc1C1CC1, 92.2
C-H: c1ccc(Cc2cocc2[C]2CC2)cc1 + [H], 98.4
C-C: [CH2]c1ccccc1 + [c]1cocc1C1CC1, 98.6
C-H: [CH]1CC1c1cocc1Cc1ccccc1 + [H], 108.8
C-H: [c]1cccc(Cc2cocc2C2CC2)c1 + [H], 112.4
C-H: [c]1ccc(Cc2cocc2C2CC2)cc1 + [H], 112.9
C-H: [c]1ccccc1Cc1cocc1C1CC1 + [H], 113.0
C-H: [c]1occ(C2CC2)c1Cc1ccccc1 + [H], 119.4
C-H: [c]1occ(Cc2ccccc2)c1C1CC1 + [H], 119.5
C-C: [c]1cocc1Cc1ccccc1 + [CH]1CC1, 120.3

## CSC(=O)C(=O)c1ccc(C#N)cc1

C-C: CS[C]=O + N#Cc1ccc([C]=O)cc1, 71.4
C-S: C[S] + N#Cc1ccc(C(=O)[C]=O)cc1, 72.8
C-S: [CH3] + N#Cc1ccc(C(=O)C(=O)[S])cc1, 77.5
C-H: [CH2]SC(=O)C(=O)c1ccc(C#N)cc1 + [H], 95.2
C-C: CSC(=O)[C]=O + N#Cc1cc[c]cc1, 97.8
C-H: CSC(=O)C(=O)c1[c]cc(C#N)cc1 + [H], 112.7
C-H: CSC(=O)C(=O)c1c[c]c(C#N)cc1 + [H], 114.7
C-C: CSC(=O)C(=O)c1cc[c]cc1 + [C]#N, 132.4

## CC(=O)c1ccc2ccc(F)cc2n1

C-C: [CH3] + O=[C]c1ccc2ccc(F)cc2n1, 88.9
C-C: C[C]=O + Fc1ccc2cc[c]nc2c1, 93.0
C-H: [CH2]C(=O)c1ccc2ccc(F)cc2n1 + [H], 95.6
C-H: CC(=O)c1c[c]c2ccc(F)cc2n1 + [H], 112.5
C-H: CC(=O)c1ccc2[c]cc(F)cc2n1 + [H], 113.5
C-H: CC(=O)c1[c]cc2ccc(F)cc2n1 + [H], 115.4
C-H: CC(=O)c1ccc2c[c]c(F)cc2n1 + [H], 115.5
C-H: CC(=O)c1ccc2ccc(F)[c]c2n1 + [H], 117.7
C-F: CC(=O)c1ccc2cc[c]cc2n1 + [F], 126.4

## CC(=O)C1CCC(=O)N1

C-C: C[C]=O + O=C1CC[CH]N1, 76.3
C-H: CC(=O)[C]1CCC(=O)N1 + [H], 78.2
C-C: [CH3] + O=[C]C1CCC(=O)N1, 85.3
C-H: CC(=O)C1C[CH]C(=O)N1 + [H], 95.8
C-H: [CH2]C(=O)C1CCC(=O)N1 + [H], 96.3
C-H: CC(=O)C1[CH]CC(=O)N1 + [H], 98.0
N-H: CC(=O)C1CCC(=O)[N]1 + [H], 107.1

## CC(=O)Nc1ccc(C(C)C)[nH]1

C-N: C[C]=O + CC(C)c1ccc([NH])[nH]1, 73.9
C-C: C[CH]c1ccc(NC(C)=O)[nH]1 + [CH3], 73.9
N-H: CC(=O)[N]c1ccc(C(C)C)[nH]1 + [H], 80.6
N-H: CC(=O)NC1=CC=C(C(C)C)[N]1 + [H], 82.9
C-H: C[C](C)c1ccc(NC(C)=O)[nH]1 + [H], 83.5
C-C: [CH3] + CC(C)c1ccc(N[C]=O)[nH]1, 90.3
C-H: [CH2]C(=O)Nc1ccc(C(C)C)[nH]1 + [H], 97.0
C-H: [CH2]C(C)c1ccc(NC(C)=O)[nH]1 + [H], 101.7
C-C: CC(=O)Nc1cc[c][nH]1 + C[CH]C, 109.1
C-N: CC([NH])=O + CC(C)c1cc[c][nH]1, 118.9
C-H: CC(=O)Nc1c[c]c(C(C)C)[nH]1 + [H], 119.4
C-H: CC(=O)Nc1[c]cc(C(C)C)[nH]1 + [H], 119.8

## CN(C)C1CN1c1ccc([N+](=O)[O-])cc1

C-N: CN(C)C1CN1c1cc[c]cc1 + O=[N+][O-], 75.5
C-N: [CH3] + C[N]C1CN1c1ccc([N+](=O)[O-])cc1, 78.1
C-N: C[N]C + O=[N+]([O-])c1ccc(N2[CH]C2)cc1, 88.8
C-H: [CH2]N(C)C1CN1c1ccc([N+](=O)[O-])cc1 + [H], 93.1
C-H: CN(C)[C]1CN1c1ccc([N+](=O)[O-])cc1 + [H], 98.6
C-N: CN(C)C1C[N]1 + O=[N+]([O-])c1cc[c]cc1, 98.7
C-H: CN(C)C1[CH]N1c1ccc([N+](=O)[O-])cc1 + [H], 102.5
C-H: CN(C)C1CN1c1[c]cc([N+](=O)[O-])cc1 + [H], 114.2
C-H: CN(C)C1CN1c1c[c]c([N+](=O)[O-])cc1 + [H], 115.2